Computed proton affinities (gas phase, 298.15 K, machine-learned potential, ±0.02 eV):

**OCC(Br)C1CCC1**

ion formed,atom,proton affinity (eV)
[OH2+]CC(Br)C1CCC1,O,8.170

**C=C(C)C(CO)CO**

ion formed,atom,proton affinity (eV)
C=C(C)C(CO)C[OH2+],O,8.948

**CC(C)C(CO)CO**

ion formed,atom,proton affinity (eV)
CC(C)C(CO)C[OH2+],O,8.975

**CP(C)C(CO)CO**

ion formed,atom,proton affinity (eV)
C[PH+](C)C(CO)CO,P,10.171
CP(C)C(CO)C[OH2+],O,9.005